**Enthalpies of homolysis, calculated (isolated molecules, 298.15 K, ±0.5 kcal/mol)**

**C#CCC(=O)CCC(=O)O**

bond: radicals formed; enthalpy of homolysis (kcal/mol)
- C-C: [C]#C + [CH2]C(=O)CCC(=O)O; 118.7
- C-C: C#C[CH2] + O=[C]CCC(=O)O; 73.4
- C-C: C#CC[C]=O + [CH2]CC(=O)O; 86.9
- C-C: C#CCC([CH2])=O + [CH2]C(=O)O; 81.9
- C-C: C#CCC(=O)C[CH2] + O=[C]O; 94.5
- C-O: C#CCC(=O)CC[C]=O + hydroxyl radical ([OH]); 110.4
- C-H: [C]#CCC(=O)CCC(=O)O + hydrogen atom ([H]); 133.6
- C-H: C#C[CH]C(=O)CCC(=O)O + hydrogen atom ([H]); 86.3
- C-H: C#CCC(=O)[CH]CC(=O)O + hydrogen atom ([H]); 93.7
- C-H: C#CCC(=O)C[CH]C(=O)O + hydrogen atom ([H]); 96.2
- O-H: C#CCC(=O)CCC([O])=O + hydrogen atom ([H]); 110.7

**O=[N+]([O-])Cc1ccccc1**

- C-C: [CH2][N+](=O)[O-] + phenyl radical ([c]1ccccc1); 102.5
- C-H: O=[N+]([O-])[CH]c1ccccc1 + hydrogen atom ([H]); 88.1
- C-H: O=[N+]([O-])Cc1[c]cccc1 + hydrogen atom ([H]); 113.4
- C-H: O=[N+]([O-])Cc1c[c]ccc1 + hydrogen atom ([H]); 113.1
- C-H: O=[N+]([O-])Cc1cc[c]cc1 + hydrogen atom ([H]); 113.0
- C-N: O=[N+][O-] + benzyl radical ([CH2]c1ccccc1); 48.5

**O=S(=O)(NCO)c1ccccc1**

- N-S: O=[S](=O)c1ccccc1 + [NH]CO; 75.7
- C-N: [NH]S(=O)(=O)c1ccccc1 + [CH2]O; 92.1
- C-O: [CH2]NS(=O)(=O)c1ccccc1 + hydroxyl radical ([OH]); 95.2
- C-S: O=[S](=O)NCO + phenyl radical ([c]1ccccc1); 87.0
- N-H: O=S(=O)([N]CO)c1ccccc1 + hydrogen atom ([H]); 105.2
- C-H: O=S(=O)(N[CH]O)c1ccccc1 + hydrogen atom ([H]); 95.1
- O-H: [O]CNS(=O)(=O)c1ccccc1 + hydrogen atom ([H]); 107.9
- C-H: O=S(=O)(NCO)c1[c]cccc1 + hydrogen atom ([H]); 114.6
- C-H: O=S(=O)(NCO)c1c[c]ccc1 + hydrogen atom ([H]); 113.3
- C-H: O=S(=O)(NCO)c1cc[c]cc1 + hydrogen atom ([H]); 113.1

**O=C(NC=Cc1ncccc1C=NO)C1CCCCCC1**

- C-N: O=[C]C1CCCCCC1 + [NH]C=Cc1ncccc1C=NO; 82.8
- C-N: [NH]C(=O)C1CCCCCC1 + [CH]=Cc1ncccc1C=NO; 116.7
- C-C: [CH]=CNC(=O)C1CCCCCC1 + ON=Cc1[c]nccc1; 118.8
- C-C: O=C(NC=Cc1[c]cccn1)C1CCCCCC1 + [CH]=NO; 115.5
- N-O: [N]=Cc1cccnc1C=CNC(=O)C1CCCCCC1 + hydroxyl radical ([OH]); 63.1
- C-C: O=[C]NC=Cc1ncccc1C=NO + [CH]1CCCCCC1; 85.6
- N-H: O=C([N]C=Cc1ncccc1C=NO)C1CCCCCC1 + hydrogen atom ([H]); 96.0
- C-H: O=C(N[C]=Cc1ncccc1C=NO)C1CCCCCC1 + hydrogen atom ([H]); 112.4
- C-H: O=C(NC=[C]c1ncccc1C=NO)C1CCCCCC1 + hydrogen atom ([H]); 112.5
- C-H: O=C(NC=Cc1n[c]ccc1C=NO)C1CCCCCC1 + hydrogen atom ([H]); 109.5
- C-H: O=C(NC=Cc1nc[c]cc1C=NO)C1CCCCCC1 + hydrogen atom ([H]); 115.2
- C-H: O=C(NC=Cc1ncc[c]c1C=NO)C1CCCCCC1 + hydrogen atom ([H]); 113.4
- C-H: O=C(NC=Cc1ncccc1[C]=NO)C1CCCCCC1 + hydrogen atom ([H]); 106.4
- O-H: [O]N=Cc1cccnc1C=CNC(=O)C1CCCCCC1 + hydrogen atom ([H]); 85.8
- C-H: O=C(NC=Cc1ncccc1C=NO)[C]1CCCCCC1 + hydrogen atom ([H]); 86.5
- C-H: O=C(NC=Cc1ncccc1C=NO)C1[CH]CCCCC1 + hydrogen atom ([H]); 96.4
- C-H: O=C(NC=Cc1ncccc1C=NO)C1C[CH]CCCC1 + hydrogen atom ([H]); 101.8
- C-H: O=C(NC=Cc1ncccc1C=NO)C1CC[CH]CCC1 + hydrogen atom ([H]); 99.7

**C=CC(C=C)OC=CCOC**

- C-C: vinyl radical ([CH]=C) + C=C[CH]OC=CCOC; 83.2
- C-O: C=C[CH]C=C + COCC=C[O]; 39.3
- C-O: C=CC([O])C=C + [CH]=CCOC; 101.7
- C-C: [CH]=COC(C=C)C=C + [CH2]OC; 99.3
- C-O: [CH2]C=COC(C=C)C=C + methoxy radical (C[O]); 69.3
- C-O: C=CC(C=C)OC=CC[O] + methyl radical ([CH3]); 84.2
- C-H: [CH]=CC(C=C)OC=CCOC + hydrogen atom ([H]); 111.6
- C-H: C=[C]C(C=C)OC=CCOC + hydrogen atom ([H]); 109.8
- C-H: C=C[C](C=C)OC=CCOC + hydrogen atom ([H]); 77.8
- C-H: C=CC(C=C)O[C]=CCOC + hydrogen atom ([H]); 109.0
- C-H: C=CC(C=C)OC=[C]COC + hydrogen atom ([H]); 110.2
- C-H: C=CC(C=C)OC=C[CH]OC + hydrogen atom ([H]); 81.5
- C-H: [CH2]OCC=COC(C=C)C=C + hydrogen atom ([H]); 96.3

**CCN=O**

- C-C: methyl radical ([CH3]) + [CH2]N=O; 61.2
- C-N: ethyl radical ([CH2]C) + [N]=O; 40.4
- C-H: [CH2]CN=O + hydrogen atom ([H]); 101.1
- C-H: C[CH]N=O + hydrogen atom ([H]); 69.3